**Calculated electron affinities of radicals (gas phase, 298.15 K, ±1.9 kJ/mol)**

radical	anion	electron affinity (kJ/mol)
[O]c1cc(=O)cco1	O=c1ccoc([O-])c1	316.7